Conformers, calculated (isolated molecules, atoms numbered as in the SMILES, hydrogens last, ±0.004 eV)

C#CCC(=O)/C=C\C(F)F:

conformer: shape | relative energy (eV)
- 1: C2-C3-C4-O5 -135°; C3-C4-C6-C7 -169°; C6-C7-C8-F9 -107° | 0.000
- 2: C2-C3-C4-O5 134°; C3-C4-C6-C7 167°; C6-C7-C8-F9 -134° | 0.000
- 3: C2-C3-C4-O5 127°; C3-C4-C6-C7 -164°; C6-C7-C8-F9 -112° | 0.003
- 4: C2-C3-C4-O5 1°; C3-C4-C6-C7 173°; C6-C7-C8-F9 -121° | 0.046

16
C#CCC(=O)/C=C\C(F)F conformer 1, 0.000 eV
C -2.485 -0.886 -2.050
C -2.270 -0.153 -1.119
C -1.968 0.712 0.017
C -0.581 0.465 0.599
O -0.425 0.381 1.797
C 0.533 0.387 -0.383
C 1.777 -0.016 -0.108
C 2.291 -0.488 1.214
F 3.092 0.475 1.744
F 3.079 -1.577 0.993
H -2.686 -1.531 -2.868
H -2.691 0.579 0.818
H -2.008 1.758 -0.300
H 0.292 0.669 -1.399
H 2.521 -0.030 -0.895
H 1.530 -0.745 1.940

16
C#CCC(=O)/C=C\C(F)F conformer 2, 0.000 eV
C 3.254 -0.085 -0.631
C 2.457 -0.527 0.157
C 1.458 -1.048 1.083
C 0.032 -0.716 0.661
O -0.830 -1.566 0.686
C -0.219 0.698 0.276
C -1.310 1.148 -0.350
C -2.472 0.331 -0.814
F -2.771 0.713 -2.087
F -3.555 0.633 -0.049
H 3.961 0.298 -1.323
H 1.530 -2.129 1.179
H 1.616 -0.612 2.074
H 0.568 1.401 0.515
H -1.400 2.202 -0.582
H -2.321 -0.741 -0.794

16
C#CCC(=O)/C=C\C(F)F conformer 3, 0.003 eV
C 2.352 0.251 -2.600
C 1.722 -0.525 -1.929
C 0.929 -1.434 -1.107
C -0.207 -0.718 -0.382
O -1.345 -1.119 -0.477
C 0.191 0.452 0.446
C -0.567 1.032 1.382
C -1.953 0.643 1.782
F -2.811 1.626 1.401
F -1.996 0.590 3.143
H 2.912 0.923 -3.202
H 1.571 -1.897 -0.354
H 0.487 -2.223 -1.711
H 1.190 0.831 0.279
H -0.173 1.868 1.946
H -2.303 -0.300 1.381

16
C#CCC(=O)/C=C\C(F)F conformer 4, 0.046 eV
C 0.790 3.868 -0.287
C 0.122 2.873 -0.394
C -0.689 1.674 -0.525
C -0.029 0.414 0.019
O 1.065 0.420 0.532
C -0.864 -0.810 -0.146
C -0.493 -2.065 0.123
C 0.830 -2.522 0.648
F 1.356 -3.404 -0.247
F 0.613 -3.215 1.799
H 1.384 4.743 -0.191
H -1.644 1.796 -0.007
H -0.939 1.491 -1.574
H -1.861 -0.649 -0.539
H -1.190 -2.877 -0.049
H 1.550 -1.737 0.837

C#CCC(=O)/C=C\CCO:

- 1: C2-C3-C4-O5 135°; C3-C4-C6-C7 159°; C6-C7-C8-C9 97°; C7-C8-C9-O10 -59°; C8-C9-O10-H20 -33°; hydrogen bond O10-H···O5 1.97 Å | 0.000
- 2: C2-C3-C4-O5 132°; C3-C4-C6-C7 -153°; C6-C7-C8-C9 -96°; C7-C8-C9-O10 59°; C8-C9-O10-H20 31°; hydrogen bond O10-H···O5 1.98 Å | 0.007
- 3: C2-C3-C4-O5 127°; C3-C4-C6-C7 -167°; C6-C7-C8-C9 -84°; C7-C8-C9-O10 180°; C8-C9-O10-H20 -69° | 0.080
- 4: C2-C3-C4-O5 132°; C3-C4-C6-C7 168°; C6-C7-C8-C9 87°; C7-C8-C9-O10 179°; C8-C9-O10-H20 69° | 0.082
- 5: C2-C3-C4-O5 133°; C3-C4-C6-C7 168°; C6-C7-C8-C9 92°; C7-C8-C9-O10 61°; C8-C9-O10-H20 -177° | 0.088

C#CCC(=O)/C=C/CCl:

- 1: C2-C3-C4-O5 131°; C3-C4-C6-C7 180°; C6-C7-C8-Cl9 -1° | 0.000
- 2: C2-C3-C4-O5 115°; C3-C4-C6-C7 -1°; C6-C7-C8-Cl9 119° | 0.005
- 3: C2-C3-C4-O5 -133°; C3-C4-C6-C7 175°; C6-C7-C8-Cl9 120° | 0.010
- 4: C2-C3-C4-O5 -117°; C3-C4-C6-C7 3°; C6-C7-C8-Cl9 122° | 0.016
- 5: C2-C3-C4-O5 0°; C3-C4-C6-C7 -180°; C6-C7-C8-Cl9 0° | 0.036

16
C#CCC(=O)/C=C/CCl conformer 1, 0.000 eV
C -2.752 -1.690 0.316
C -1.670 -1.890 -0.173
C -0.338 -2.097 -0.733
C 0.698 -1.147 -0.143
O 1.759 -1.568 0.263
C 0.344 0.295 -0.134
C 1.199 1.187 0.366
C 1.005 2.660 0.452
Cl -0.535 3.236 -0.223
H -3.709 -1.524 0.745
H -0.368 -1.925 -1.813
H 0.007 -3.114 -0.563
H -0.615 0.594 -0.533
H 2.140 0.823 0.766
H 1.799 3.178 -0.083
H 1.035 2.982 1.491

16
C#CCC(=O)/C=C/CCl conformer 2, 0.005 eV
C 2.929 -0.393 -0.145
C 2.113 0.129 0.572
C 1.113 0.740 1.442
C -0.105 -0.157 1.652
O -0.352 -0.604 2.752
C -0.995 -0.450 0.509
C -0.829 0.041 -0.722
C -1.751 -0.272 -1.845
Cl -2.501 1.237 -2.456
H 3.656 -0.849 -0.770
H 1.535 0.932 2.426
H 0.790 1.693 1.018
H -1.828 -1.100 0.746
H 0.004 0.692 -0.956
H -2.557 -0.931 -1.536
H -1.221 -0.708 -2.687

16
C#CCC(=O)/C=C/CCl conformer 3, 0.010 eV
C 2.146 -0.866 2.362
C 1.834 0.146 1.788
C 1.450 1.349 1.057
C 0.778 1.042 -0.277
O 1.121 1.617 -1.285
C -0.327 0.050 -0.254
C -1.039 -0.202 -1.356
C -2.148 -1.188 -1.398
Cl -3.679 -0.372 -1.846
H 2.431 -1.749 2.877
H 0.743 1.928 1.657
H 2.315 1.978 0.855
H -0.538 -0.454 0.680
H -0.801 0.330 -2.269
H -2.307 -1.663 -0.435
H -1.978 -1.946 -2.157

16
C#CCC(=O)/C=C/CCl conformer 4, 0.016 eV
C -0.953 -2.386 1.321
C -0.738 -2.017 0.195
C -0.491 -1.540 -1.162
C -0.969 -0.105 -1.375
O -1.851 0.132 -2.173
C -0.331 0.995 -0.621
C 0.703 0.842 0.211
C 1.345 1.986 0.912
Cl 1.285 1.734 2.684
H -1.144 -2.716 2.312
H 0.576 -1.598 -1.384
H -1.022 -2.156 -1.884
H -0.760 1.972 -0.807
H 1.116 -0.138 0.414
H 0.839 2.922 0.700
H 2.397 2.071 0.656

C#CCC(=O)/C=C\CCl:

- 1: C2-C3-C4-O5 132°; C3-C4-C6-C7 -171°; C6-C7-C8-Cl9 169° | 0.000
- 2: C2-C3-C4-O5 -134°; C3-C4-C6-C7 -172°; C6-C7-C8-Cl9 162° | 0.001
- 3: C2-C3-C4-O5 137°; C3-C4-C6-C7 170°; C6-C7-C8-Cl9 -157° | 0.002
- 4: C2-C3-C4-O5 129°; C3-C4-C6-C7 -162°; C6-C7-C8-Cl9 146° | 0.002
- 5: C2-C3-C4-O5 0°; C3-C4-C6-C7 -162°; C6-C7-C8-Cl9 146° | 0.044

16
C#CCC(=O)/C=C\CCl conformer 1, 0.000 eV
C 0.115 -2.629 -2.314
C -0.339 -2.294 -1.250
C -0.883 -1.846 0.027
C -0.689 -0.351 0.261
O -1.622 0.337 0.626
C 0.670 0.187 0.063
C 1.019 1.438 0.396
C 0.109 2.465 0.989
Cl 1.048 3.871 1.571
H 0.508 -2.934 -3.252
H -0.383 -2.377 0.842
H -1.948 -2.054 0.094
H 1.410 -0.475 -0.363
H 2.041 1.752 0.226
H -0.454 2.075 1.829
H -0.603 2.835 0.256

16
C#CCC(=O)/C=C\CCl conformer 2, 0.001 eV
C 2.453 -1.997 1.192
C 2.282 -0.896 0.736
C 2.035 0.426 0.170
C 0.603 0.603 -0.325
O 0.388 1.110 -1.408
C -0.476 0.173 0.585
C -1.767 0.126 0.230
C -2.314 0.479 -1.115
Cl -3.955 -0.201 -1.315
H 2.614 -2.966 1.594
H 2.700 0.628 -0.666
H 2.215 1.188 0.933
H -0.191 -0.134 1.582
H -2.494 -0.193 0.965
H -2.397 1.556 -1.237
H -1.698 0.099 -1.922

16
C#CCC(=O)/C=C\CCl conformer 3, 0.002 eV
C 3.125 -1.173 0.426
C 2.011 -1.305 0.865
C 0.647 -1.446 1.363
C -0.374 -0.646 0.559
O -1.440 -1.145 0.261
C -0.013 0.744 0.218
C -0.710 1.505 -0.637
C -1.933 1.084 -1.385
Cl -2.137 2.092 -2.847
H 4.110 -1.066 0.042
H 0.598 -1.090 2.396
H 0.330 -2.487 1.356
H 0.877 1.150 0.679
H -0.375 2.518 -0.818
H -1.889 0.049 -1.699
H -2.827 1.217 -0.781

16
C#CCC(=O)/C=C\CCl conformer 4, 0.002 eV
C 2.297 -2.702 -0.172
C 1.552 -2.000 -0.807
C 0.655 -1.120 -1.548
C 0.269 0.128 -0.758
O 0.390 1.228 -1.256
C -0.279 -0.095 0.597
C -0.984 0.815 1.282
C -1.327 2.194 0.828
Cl -2.936 2.654 1.464
H 2.958 -3.326 0.376
H 1.112 -0.792 -2.479
H -0.264 -1.660 -1.791
H -0.114 -1.070 1.034
H -1.355 0.545 2.263
H -0.618 2.920 1.218
H -1.356 2.283 -0.250

C#CCC(=O)/C=C/CF:

- 1: C2-C3-C4-O5 132°; C3-C4-C6-C7 -180°; C6-C7-C8-F9 -1° | 0.000
- 2: C2-C3-C4-O5 -115°; C3-C4-C6-C7 1°; C6-C7-C8-F9 0° | 0.025
- 3: C2-C3-C4-O5 1°; C3-C4-C6-C7 180°; C6-C7-C8-F9 0° | 0.035
- 4: C2-C3-C4-O5 132°; C3-C4-C6-C7 -173°; C6-C7-C8-F9 -129° | 0.052
- 5: C2-C3-C4-O5 133°; C3-C4-C6-C7 179°; C6-C7-C8-F9 131° | 0.057

16
C#CCC(=O)/C=C/CF conformer 1, 0.000 eV
C -1.094 1.528 2.649
C -0.939 0.383 2.308
C -0.723 -0.991 1.867
C 0.278 -1.089 0.721
O 1.183 -1.893 0.763
C 0.054 -0.187 -0.436
C 0.886 -0.218 -1.477
C 0.752 0.633 -2.687
F -0.353 1.457 -2.607
H -1.235 2.534 2.958
H -0.359 -1.613 2.682
H -1.669 -1.411 1.517
H -0.786 0.492 -0.410
H 1.726 -0.904 -1.458
H 0.645 0.014 -3.580
H 1.633 1.265 -2.810

16
C#CCC(=O)/C=C/CF conformer 2, 0.025 eV
C -1.893 2.156 -0.613
C -0.746 1.862 -0.835
C 0.650 1.510 -1.079
C 1.342 0.941 0.161
O 2.263 1.546 0.668
C 0.901 -0.355 0.712
C -0.075 -1.096 0.183
C -0.518 -2.406 0.732
F 0.211 -2.762 1.846
H -2.902 2.425 -0.418
H 0.710 0.784 -1.891
H 1.214 2.394 -1.370
H 1.434 -0.685 1.593
H -0.622 -0.760 -0.690
H -1.571 -2.360 1.017
H -0.399 -3.194 -0.015

16
C#CCC(=O)/C=C/CF conformer 3, 0.035 eV
C 1.055 3.918 -1.153
C 0.609 2.991 -0.529
C 0.068 1.871 0.225
C 0.305 0.513 -0.420
O 0.902 0.376 -1.462
C -0.259 -0.633 0.341
C -0.122 -1.877 -0.118
C -0.645 -3.089 0.561
F -1.296 -2.769 1.736
H 1.450 4.730 -1.711
H 0.500 1.840 1.229
H -1.009 1.988 0.367
H -0.780 -0.439 1.269
H 0.407 -2.032 -1.052
H -1.354 -3.613 -0.084
H 0.169 -3.774 0.803

16
C#CCC(=O)/C=C/CF conformer 4, 0.052 eV
C 3.080 1.203 -0.044
C 2.248 0.934 0.785
C 1.230 0.581 1.769
C 0.209 -0.417 1.232
O -0.087 -1.399 1.875
C -0.423 -0.092 -0.072
C -1.428 -0.833 -0.544
C -2.086 -0.581 -1.855
F -3.462 -0.528 -1.683
H 3.824 1.443 -0.763
H 1.679 0.149 2.660
H 0.686 1.482 2.067
H -0.052 0.767 -0.617
H -1.777 -1.679 0.035
H -1.879 -1.393 -2.552
H -1.763 0.363 -2.291

C#CCC(=O)/C=C\CF:

- 1: C2-C3-C4-O5 134°; C3-C4-C6-C7 -178°; C6-C7-C8-F9 -180° | 0.000
- 2: C2-C3-C4-O5 0°; C3-C4-C6-C7 180°; C6-C7-C8-F9 -180° | 0.041

16
C#CCC(=O)/C=C\CF conformer 1, 0.000 eV
C 1.303 -3.167 0.449
C 0.272 -2.557 0.320
C -0.958 -1.791 0.147
C -0.708 -0.337 -0.236
O -1.342 0.177 -1.137
C 0.288 0.410 0.552
C 0.555 1.702 0.320
C -0.067 2.560 -0.733
F 0.484 3.831 -0.642
H 2.205 -3.714 0.561
H -1.590 -2.232 -0.621
H -1.520 -1.792 1.085
H 0.811 -0.117 1.337
H 1.289 2.209 0.933
H -1.144 2.643 -0.603
H 0.123 2.175 -1.733

16
C#CCC(=O)/C=C\CF conformer 2, 0.041 eV
C -3.805 0.533 -0.576
C -2.742 0.763 -0.062
C -1.456 1.043 0.556
C -0.322 0.159 0.057
O -0.483 -0.706 -0.778
C 0.996 0.428 0.665
C 2.092 -0.266 0.333
C 2.166 -1.378 -0.660
F 3.477 -1.833 -0.706
H -4.740 0.323 -1.034
H -1.168 2.083 0.386
H -1.518 0.924 1.641
H 1.064 1.216 1.404
H 3.034 -0.029 0.812
H 1.523 -2.211 -0.382
H 1.881 -1.049 -1.658